**Computed effects of one substituent (gas phase, 298.15 K, ±0.5 kcal/mol)**

Bond dissociation enthalpy:

| substituent | molecule | product | bond dissociation enthalpy (kcal/mol) |
| --- | --- | --- | --- |
| ethynyl | C#CC1CCCCC1 | C#CC1C[CH]CCC1 + [H] | 99.0 |
| tert-butyl | CC(C)(C)C1CCCCC1 | CC(C)(C)C1C[CH]CCC1 + [H] | 98.9 |
| methyl | CC1CCCCC1 | CC1C[CH]CCC1 + [H] | 98.9 |
| amino | NC1CCCCC1 | NC1C[CH]CCC1 + [H] | 98.9 |
| hydroxymethyl | OCC1CCCCC1 | OCC1C[CH]CCC1 + [H] | 99.0 |

| substituent | molecule | product | bond dissociation enthalpy (kcal/mol) |
| --- | --- | --- | --- |
| hydroxymethyl | O=C(O)CC(O)CO | [O]C(CO)CC(=O)O + [H] | 109.1 |
| chloromethyl | O=C(O)CC(O)CCl | [O]C(CCl)CC(=O)O + [H] | 109.5 |
| propargyl | C#CCC(O)CC(=O)O | C#CCC([O])CC(=O)O + [H] | 109.6 |
| amino | NC(O)CC(=O)O | NC([O])CC(=O)O + [H] | 109.4 |
| 2-furyl | O=C(O)CC(O)c1ccco1 | [O]C(CC(=O)O)c1ccco1 + [H] | 110.0 |

Oxime formation with NO:

| substituent | molecule | product | reaction enthalpy (kcal/mol) |
| --- | --- | --- | --- |
| fluoromethyl | NC(=O)C(C=O)CCF | NC(=O)C(C=NO)CCF + O | -12.4 |
| vinyl | C=CCC(C=O)C(N)=O | C=CCC(C=NO)C(N)=O + O | -13.5 |
| 2-thienyl | NC(=O)C(C=O)Cc1cccs1 | NC(=O)C(C=NO)Cc1cccs1 + O | -13.7 |
| 2-hydroxyethyl | NC(=O)C(C=O)CCCO | NC(=O)C(C=NO)CCCO + O | -13.4 |
| silyl | NC(=O)C(C=O)C[SiH3] | NC(=O)C(C=NO)C[SiH3] + O | -12.9 |